**Bonds broken and formed (computed, isolated molecules, 298.15 K, bond dissociation enthalpies in kJ/mol, from a machine-learned potential, ±2 kJ/mol)**

O=CCOC(=O)C(O)F + C → CF + O=CCOC(=O)CO; broken F-C in O=CCOC(=O)C(O)F 427, C-H in C 438; formed F-C in CF 461, C-H in O=CCOC(=O)CO 354; ΔH 865 - 815 = 50 kJ/mol

CC(=O)OCC(=O)C(=O)CN + S → CC(=O)OCC(=O)S + NCC=O; broken C-C in CC(=O)OCC(=O)C(=O)CN 306, S-H in S 380; formed C-S in CC(=O)OCC(=O)S 311, C-H in NCC=O 372; ΔH 686 - 683 = 3 kJ/mol

CC(CC(C)(C)C)CS(C)(=O)=O + S → CS + CC(C)(C)CCCS(C)(=O)=O; broken C-C in CC(CC(C)(C)C)CS(C)(=O)=O 354, S-H in S 380; formed C-S in CS 311, C-H in CC(C)(C)CCCS(C)(=O)=O 407; ΔH 734 - 718 = 16 kJ/mol